**Isomers (calculated, gas phase, 298.15 K)**

C7H14O (±0.8 kJ/mol)

isomer: ΔH relative to the lowest isomer listed (kJ/mol)
- C[C@H]1CCC[C@@H]1CO: 0
- C[C@H]1CCC[C@H]1CO: 4

C10H14O3 (±1 kJ/mol)

- CC(=O)O[C@H]1CCC=C[C@@H]1[C@@H]1CO1: 0
- CC(=O)O[C@H]1CCC=C[C@H]1[C@@H]1CO1: 0
- CC(=O)O[C@H]1CCC=C[C@@H]1[C@H]1CO1: 1
- CC(=O)O[C@H]1CCC=C[C@H]1[C@H]1CO1: 4

C8H10O3 (±2 kJ/mol)

- O=C(O)C[C@H]1CC=CC(=O)C1: 0
- CC(=O)O[C@H]1CC=CC(=O)C1: 27
- C#C[C@H]1CCC[C@@H](C(=O)O)O1: 177
- C#C[C@H]1CO[C@H](OC(C)=O)C1: 190
- C#C[C@H]1C[C@H](OC(C)=O)CO1: 218
- C#C[C@H]1CO[C@H](C(=O)OC)C1: 235
- C#C[C@H]1C[C@H](C(=O)OC)CO1: 235
- COOCOc1ccccc1: 350

C8H13NO3S2 (±1 kJ/mol)

- C#C[C@]1(CO)CCS[C@@H](S(N)(=O)=O)C1: 0
- C#C[C@]1(CO)CCS[C@H](S(N)(=O)=O)C1: 11

C10H18OSi (±0.9 kJ/mol)

- C[Si](C)(C)/C=C/C(=O)CC1CC1: 0
- C[Si](C)(C)/C=C\C(=O)CC1CC1: 3

C9H12OS (±0.9 kJ/mol)

- C#C[C@H]1C[C@H](SC)CCC1=O: 0
- C#C[C@H]1C[C@@H](SC)CCC1=O: 5

C10H19ClN2O5S (±1.2 kJ/mol)

- CS(=O)(=O)[C@H](C(=O)O)N(CCl)[C@H]1CCN[C@@H]1CCO: 0
- CS(=O)(=O)[C@H](C(=O)O)N(CCl)[C@@H]1CCN[C@H]1CCO: 6
- CS(=O)(=O)[C@H](C(=O)O)N(CCl)[C@@H]1CCN[C@@H]1CCO: 8
- CS(=O)(=O)[C@H](C(=O)O)N(CCl)[C@H]1CCN[C@H]1CCO: 8

C7H17N (±1.5 kJ/mol)

- CC(C)[C@H](C)CCN: 0
- CCC[C@H](C)CCN: 2
- CCC(C)(C)N(C)C: 42